Bond dissociation enthalpies (calculated, gas phase, 298.15 K, from a machine-learned potential, ±2 kJ/mol)

**CS(=O)(=O)OCC[N+](=O)[O-]**

bond: radicals formed, bond dissociation enthalpy (kJ/mol)
C-H: [CH2]S(=O)(=O)OCC[N+](=O)[O-] + [H] (hydrogen atom), 438
C-H: CS(=O)(=O)OC[CH][N+](=O)[O-] + [H] (hydrogen atom), 418
C-H: CS(=O)(=O)O[CH]C[N+](=O)[O-] + [H] (hydrogen atom), 405
C-C: [CH2]OS(C)(=O)=O + [CH2][N+](=O)[O-], 374
C-O: CS([O])(=O)=O + [CH2]C[N+](=O)[O-], 365
O-S: C[S](=O)=O + [O]CC[N+](=O)[O-], 341
C-S: [CH3] (methyl radical) + O=[N+]([O-])CCO[S](=O)=O, 331
C-N: [CH2]COS(C)(=O)=O + O=[N+][O-], 254

**CS(=O)(=O)OCC[SiH3]**

C-H: [CH2]S(=O)(=O)OCC[SiH3] + [H] (hydrogen atom), 440
C-H: CS(=O)(=O)OC[CH][SiH3] + [H] (hydrogen atom), 416
C-H: CS(=O)(=O)O[CH]C[SiH3] + [H] (hydrogen atom), 411
Si-H: CS(=O)(=O)OCC[SiH2] + [H] (hydrogen atom), 388
C-C: [CH2]OS(C)(=O)=O + [CH2][SiH3], 368
C-Si: [CH2]COS(C)(=O)=O + [SiH3], 364
C-O: CS([O])(=O)=O + [CH2]C[SiH3], 360
O-S: C[S](=O)=O + [O]CC[SiH3], 345
C-S: [CH3] (methyl radical) + O=[S](=O)OCC[SiH3], 327

**CS(=O)(=O)OCCc1ccc(C#N)cc1**

C-C: CS(=O)(=O)OCCc1cc[c]cc1 + [C]#N, 559
C-H: CS(=O)(=O)OCCc1c[c]c(C#N)cc1 + [H] (hydrogen atom), 479
C-H: CS(=O)(=O)OCCc1[c]cc(C#N)cc1 + [H] (hydrogen atom), 473
C-C: [CH2]COS(C)(=O)=O + N#Cc1cc[c]cc1, 441
C-H: [CH2]S(=O)(=O)OCCc1ccc(C#N)cc1 + [H] (hydrogen atom), 440
C-H: CS(=O)(=O)O[CH]Cc1ccc(C#N)cc1 + [H] (hydrogen atom), 414
C-O: CS([O])(=O)=O + [CH2]Cc1ccc(C#N)cc1, 373
C-H: CS(=O)(=O)OC[CH]c1ccc(C#N)cc1 + [H] (hydrogen atom), 373
O-S: C[S](=O)=O + N#Cc1ccc(CC[O])cc1, 343
C-S: [CH3] (methyl radical) + N#Cc1ccc(CCO[S](=O)=O)cc1, 330
C-C: [CH2]OS(C)(=O)=O + [CH2]c1ccc(C#N)cc1, 329

**CS(=O)(=O)OCCc1ccc(Cl)cc1**

C-H: CS(=O)(=O)OCCc1c[c]c(Cl)cc1 + [H] (hydrogen atom), 479
C-H: CS(=O)(=O)OCCc1[c]cc(Cl)cc1 + [H] (hydrogen atom), 472
C-C: [CH2]COS(C)(=O)=O + Clc1cc[c]cc1, 442
C-H: [CH2]S(=O)(=O)OCCc1ccc(Cl)cc1 + [H] (hydrogen atom), 437
C-H: CS(=O)(=O)O[CH]Cc1ccc(Cl)cc1 + [H] (hydrogen atom), 413
C-Cl: CS(=O)(=O)OCCc1cc[c]cc1 + [Cl] (chlorine atom), 406
C-O: CS([O])(=O)=O + [CH2]Cc1ccc(Cl)cc1, 375
C-H: CS(=O)(=O)OC[CH]c1ccc(Cl)cc1 + [H] (hydrogen atom), 374
O-S: C[S](=O)=O + [O]CCc1ccc(Cl)cc1, 345
C-C: [CH2]OS(C)(=O)=O + [CH2]c1ccc(Cl)cc1, 332
C-S: [CH3] (methyl radical) + O=[S](=O)OCCc1ccc(Cl)cc1, 328

**CS(=O)(=O)OCCc1ccc(N)cc1**

C-H: CS(=O)(=O)OCCc1c[c]c(N)cc1 + [H] (hydrogen atom), 474
C-H: CS(=O)(=O)OCCc1[c]cc(N)cc1 + [H] (hydrogen atom), 470
C-C: [CH2]COS(C)(=O)=O + Nc1cc[c]cc1, 446
C-H: [CH2]S(=O)(=O)OCCc1ccc(N)cc1 + [H] (hydrogen atom), 440
C-N: CS(=O)(=O)OCCc1cc[c]cc1 + [NH2] (amino radical), 438
C-H: CS(=O)(=O)O[CH]Cc1ccc(N)cc1 + [H] (hydrogen atom), 413
N-H: CS(=O)(=O)OCCc1ccc([NH])cc1 + [H] (hydrogen atom), 383
C-O: CS([O])(=O)=O + [CH2]Cc1ccc(N)cc1, 380
C-H: CS(=O)(=O)OC[CH]c1ccc(N)cc1 + [H] (hydrogen atom), 371
O-S: C[S](=O)=O + Nc1ccc(CC[O])cc1, 348
C-C: [CH2]OS(C)(=O)=O + [CH2]c1ccc(N)cc1, 333
C-S: [CH3] (methyl radical) + Nc1ccc(CCO[S](=O)=O)cc1, 326

**CS(=O)(=O)OCCc1ccco1**

C-H: CS(=O)(=O)OCCc1[c]cco1 + [H] (hydrogen atom), 504
C-H: CS(=O)(=O)OCCc1c[c]co1 + [H] (hydrogen atom), 503
C-H: CS(=O)(=O)OCCc1cc[c]o1 + [H] (hydrogen atom), 502
C-C: [CH2]COS(C)(=O)=O + [c]1ccco1, 478
C-H: [CH2]S(=O)(=O)OCCc1ccco1 + [H] (hydrogen atom), 437
C-H: CS(=O)(=O)O[CH]Cc1ccco1 + [H] (hydrogen atom), 415
C-O: CS([O])(=O)=O + [CH2]Cc1ccco1, 377
C-H: CS(=O)(=O)OC[CH]c1ccco1 + [H] (hydrogen atom), 362
O-S: C[S](=O)=O + [O]CCc1ccco1, 345
C-S: [CH3] (methyl radical) + O=[S](=O)OCCc1ccco1, 327
C-C: [CH2]OS(C)(=O)=O + [CH2]c1ccco1, 321